Reaction thermochemistry (computed, isolated molecules, 298.15 K, ±0.6 kcal/mol)

reaction: ΔH (kcal/mol) | ΔG (kcal/mol) | log10 K
CC(C)(C)C(O)CO = CC(C)(C)C=CO + O: 7.8 | -3.5 | 2.5
CC(C)(C)CCO = CC(C)(C)C=CO + [H][H]: 24.4 | 16.2 | -11.9
CC(C)(C)CC(O)O = CC(C)(C)C=CO + O: 14.6 | 3.1 | -2.3
CC(C)(C)C(Cl)CO = CC(C)(C)C=CO + Cl: 12.7 | 1.8 | -1.3
Cc1nnncc1C=NO + O = Cc1nnncc1C=O + NO: 14.9 | 13.4 | -9.8
Cc1nnnc([N+](=O)[O-])c1C=O + O = Cc1nnncc1C=O + O[N+](=O)[O-]: 19.9 | 18.7 | -13.7
Cc1nnncc1CO = Cc1nnncc1C=O + [H][H]: 18.3 | 10.0 | -7.3
CN=Cc1cnnnc1C + O = Cc1nnncc1C=O + CN: 7.5 | 6.6 | -4.8
CN(CCl)N1CC1 + Cl = CN(C)N1CC1 + ClCl: 31.3 | 30.9 | -22.7
CN(C)N1CC1Cl + Cl = CN(C)N1CC1 + ClCl: 29.1 | 28.8 | -21.1
NCC=CCCC(=O)O = NCC=C=CCC(=O)O + [H][H]: 39.9 | 30.9 | -22.7
NC(Cl)C=C=CCC(=O)O + Cl = NCC=C=CCC(=O)O + ClCl: 33.3 | 32.7 | -24.0
NCC1CC=CCC1=CCC(=O)O = NCC=C=CCC(=O)O + C=CC=C: 52.1 | 36.2 | -26.6
COC(=O)CC=C=CCN + O = NCC=C=CCC(=O)O + CO: 5.2 | 3.5 | -2.5
CBr + CCCC(F)F = FC(F)CCCBr + C: -4.0 | -2.4 | 1.7
C=CCC(F)F + Br = FC(F)CCCBr: -16.9 | -6.1 | 4.5
CC(F)F + CCCBr = FC(F)CCCBr + C: -1.6 | 0.5 | -0.4
FC(F)CCCCl + Br = FC(F)CCCBr + Cl: -2.0 | -1.8 | 1.3
COCCOC(C)N = COCCOC(C)=N + [H][H]: 13.0 | 4.4 | -3.2
CCOC(C)=N + COC = COCCOC(C)=N + C: -4.1 | -2.6 | 1.9
CC + COCCOC=N = COCCOC(C)=N + C: -8.6 | -8.1 | 6.0
CC(=N)OCCOCCl + Cl = COCCOC(C)=N + ClCl: 32.7 | 31.6 | -23.2
CC(F)(F)F + CN=C=O = O=C=NCC(F)(F)F + C: 1.3 | 3.2 | -2.3
CCN=C=O + FC(F)F = O=C=NCC(F)(F)F + C: -5.2 | -3.2 | 2.4
O=C=NC(Cl)C(F)(F)F + Cl = O=C=NCC(F)(F)F + ClCl: 24.6 | 23.8 | -17.4
O=[N+]([O-])C1CC(S)C(Cl)O1 + Cl = O=[N+]([O-])C1CC(S)CO1 + ClCl: 31.5 | 30.0 | -22.0
O=[N+]([O-])C1(Cl)CC(S)CO1 + Cl = O=[N+]([O-])C1CC(S)CO1 + ClCl: 25.1 | 24.4 | -17.9
NC1CC(S)CO1 + 2 O = O=[N+]([O-])C1CC(S)CO1 + 3 [H][H]: 107.8 | 104.1 | -76.3
CCNC(=O)OCO + CO = O=C(NCCO)OCO + C: -6.3 | -4.1 | 3.0
O=CCNC(=O)OCO + [H][H] = O=C(NCCO)OCO: -18.0 | -9.5 | 6.9
CCO + CNC(=O)OCO = O=C(NCCO)OCO + C: -5.4 | -2.5 | 1.9
O=C(NC(Cl)CO)OCO + Cl = O=C(NCCO)OCO + ClCl: 28.9 | 28.0 | -20.5
CCF + COS(=O)(=O)O = O=S(=O)(O)OCCF + C: -4.0 | -1.1 | 0.8
O=S(=O)(O)O + OCCF = O=S(=O)(O)OCCF + O: -4.1 | -2.4 | 1.7
O=S(=O)(O)OC(Cl)CF + Cl = O=S(=O)(O)OCCF + ClCl: 26.5 | 26.0 | -19.0
O=S(=O)(O)OCC(F)Cl + Cl = O=S(=O)(O)OCCF + ClCl: 28.2 | 28.2 | -20.6
CN(C)C(Cl)SCC(N)=O + Cl = CN(C)CSCC(N)=O + ClCl: 30.8 | 30.9 | -22.6
CN(C)CS(=O)CC(N)=O + O = CN(C)CSCC(N)=O + OO: 51.1 | 50.0 | -36.7
CN(CCl)CSCC(N)=O + Cl = CN(C)CSCC(N)=O + ClCl: 30.9 | 30.9 | -22.6
CN(C)CSCC(=O)O + N = CN(C)CSCC(N)=O + O: -1.1 | -1.6 | 1.1